**Computed conformers (gas phase, atoms numbered as in the SMILES, hydrogens last, from a machine-learned potential, ±0.4 kJ/mol)**

CC(=O)ON1CCC(N(C)C)CC1:

conformer: shape | ΔE (kJ/mol)
1: C1-C2-O4-N5 -180°; C2-O4-N5-C6 -123°; C7-C8-N9-C10 180°; O4 on N5 equatorial; N9 on C8 equatorial | 0.00
2: C1-C2-O4-N5 -180°; C2-O4-N5-C6 120°; C7-C8-N9-C10 71°; O4 on N5 equatorial; N9 on C8 equatorial | 0.62
3: C1-C2-O4-N5 0°; C2-O4-N5-C6 -122°; C7-C8-N9-C10 180°; O4 on N5 equatorial; N9 on C8 equatorial | 1.75
4: C1-C2-O4-N5 -1°; C2-O4-N5-C6 121°; C7-C8-N9-C10 -71°; O4 on N5 equatorial; N9 on C8 equatorial | 3.27
5: C1-C2-O4-N5 -180°; C2-O4-N5-C6 63°; C7-C8-N9-C10 -180°; O4 on N5 equatorial; N9 on C8 equatorial | 9.26

CC(=O)N[C@@H]1C[C@@H](N(C)C)CO1:

1: C1-C2-N4-C5 -172°; C2-N4-C5-C6 -79°; C6-C7-N8-C9 177° | 0.00
2: C1-C2-N4-C5 169°; C2-N4-C5-C6 51°; C6-C7-N8-C9 -64° | 3.47
3: C1-C2-N4-C5 15°; C2-N4-C5-C6 -177°; C6-C7-N8-C9 -62° | 4.30
4: C1-C2-N4-C5 174°; C2-N4-C5-C6 56°; C6-C7-N8-C9 -170° | 4.78
5: C1-C2-N4-C5 -169°; C2-N4-C5-C6 -71°; C6-C7-N8-C9 -170° | 6.77

C[Si](C)(C)CC(=O)OCF:

1: C1-Si2-C5-C6 56°; Si2-C5-C6-O7 86°; C5-C6-O8-C9 172°; C6-O8-C9-F10 -83° | 0.00
2: C1-Si2-C5-C6 54°; Si2-C5-C6-O7 84°; C5-C6-O8-C9 172°; C6-O8-C9-F10 -84° | 0.05
3: C1-Si2-C5-C6 60°; Si2-C5-C6-O7 -87°; C5-C6-O8-C9 -176°; C6-O8-C9-F10 174° | 9.18
4: C1-Si2-C5-C6 179°; Si2-C5-C6-O7 2°; C5-C6-O8-C9 177°; C6-O8-C9-F10 -84° | 11.20

C[C@@H](C[SiH3])OC(=O)Cc1ccc([N+](=O)[O-])cc1:

1: C1-C2-C3-Si4 171°; C1-C2-O5-C6 80°; C2-O5-C6-O7 4°; O5-C6-C8-C9 78°; C6-C8-C9-C10 -95° | 0.00
2: C1-C2-C3-Si4 -66°; C1-C2-O5-C6 156°; C2-O5-C6-O7 2°; O5-C6-C8-C9 87°; C6-C8-C9-C10 72° | 0.70
3: C1-C2-C3-Si4 -67°; C1-C2-O5-C6 154°; C2-O5-C6-O7 2°; O5-C6-C8-C9 77°; C6-C8-C9-C10 80° | 0.77
4: C1-C2-C3-Si4 76°; C1-C2-O5-C6 77°; C2-O5-C6-O7 5°; O5-C6-C8-C9 74°; C6-C8-C9-C10 90° | 1.32

COC(=O)c1nc(S(C)(=O)=O)co1:

1: C1-O2-C3-O4 0°; O2-C3-C5-N6 0°; N6-C7-S8-C9 -59° | 0.00
2: C1-O2-C3-O4 0°; O2-C3-C5-N6 -179°; N6-C7-S8-C9 58° | 2.71
3: C1-O2-C3-O4 0°; O2-C3-C5-N6 0°; N6-C7-S8-C9 0° | 9.23
4: C1-O2-C3-O4 0°; O2-C3-C5-N6 179°; N6-C7-S8-C9 1° | 10.84

C[S@@](=O)[C@@H]1CC[C@@H](c2ccc([N+](=O)[O-])cc2)C1=O:

1: C1-S2-C4-C5 -65°; C6-C7-C8-C9 -105°; C10-C11-N12-O13 0° | 0.00
2: C1-S2-C4-C5 -64°; C6-C7-C8-C9 2°; C10-C11-N12-O13 180° | 0.16
3: C1-S2-C4-C5 -165°; C6-C7-C8-C9 7°; C10-C11-N12-O13 1° | 0.44
4: C1-S2-C4-C5 -167°; C6-C7-C8-C9 -177°; C10-C11-N12-O13 179° | 1.40
5: C1-S2-C4-C5 -166°; C6-C7-C8-C9 -75°; C10-C11-N12-O13 180° | 4.10